## Acidities of O=C(C[N+](=O)[O-])c1cccc(O)c1, computed (gas phase, 298.15 K, machine-learned potential, ±2 kJ/mol)

{"ion_formed": "O=C([CH-][N+](=O)[O-])c1cccc(O)c1", "atom": "C", "deprotonation_enthalpy_kj_per_mol": 1385.9}
{"ion_formed": "O=C(C[N+](=O)[O-])c1cccc([O-])c1", "atom": "O", "deprotonation_enthalpy_kj_per_mol": 1392.1}